Bonds broken and formed, computed (isolated molecules, 298.15 K, bond dissociation enthalpies in kJ/mol, ±3 kJ/mol):

N#CCCC(=O)OC(=O)CC1CO1 + hydrogen ([H][H]) → methyloxirane (CC1CO1) + N#CCCC(=O)OC=O: ΔH -22.2 kJ/mol
  broken: C-C in N#CCCC(=O)OC(=O)CC1CO1 369.5, H-H in hydrogen ([H][H]) 435.4
  formed: C-H in methyloxirane (CC1CO1) 417.1, C-H in N#CCCC(=O)OC=O 410.0

N#Cc1ccc(CC(=O)OC(=O)CC2CC2)cc1 + hydrogen bromide (Br) → bromocyclopropane (BrC1CC1) + CC(=O)OC(=O)Cc1ccc(C#N)cc1: ΔH 28.2 kJ/mol
  broken: C-C in N#Cc1ccc(CC(=O)OC(=O)CC2CC2)cc1 400.9, Br-H in hydrogen bromide (Br) 364.7
  formed: C-Br in bromocyclopropane (BrC1CC1) 324.3, C-H in CC(=O)OC(=O)Cc1ccc(C#N)cc1 413.1